Enthalpies of homolysis (computed, isolated molecules, 298.15 K, some bonds left out, from a machine-learned potential, ±0.6 kcal/mol)

C[Si](C)(C)C(=O)C(=O)CCl:

bond	radicals formed	enthalpy of homolysis (kcal/mol)
C-H	[CH2][Si](C)(C)C(=O)C(=O)CCl + [H] (hydrogen atom)	100.7
C-Si	[CH3] (methyl radical) + C[Si](C)C(=O)C(=O)CCl	89.6
C-H	C[Si](C)(C)C(=O)C(=O)[CH]Cl + [H] (hydrogen atom)	88.0
C-Si	C[Si](C)C + O=[C]C(=O)CCl	76.8
C-C	C[Si](C)(C)C(=O)[C]=O + [CH2]Cl	74.1
C-Cl	[CH2]C(=O)C(=O)[Si](C)(C)C + [Cl] (chlorine atom)	73.7
C-C	C[Si](C)(C)[C]=O + O=[C]CCl	65.0

Cc1ccc(C(=O)C(=O)C(=O)O)cc1:

bond	radicals formed	enthalpy of homolysis (kcal/mol)
C-H	Cc1[c]cc(C(=O)C(=O)C(=O)O)cc1 + [H] (hydrogen atom)	113.0
C-H	Cc1c[c]c(C(=O)C(=O)C(=O)O)cc1 + [H] (hydrogen atom)	112.7
C-C	[CH3] (methyl radical) + O=C(O)C(=O)C(=O)c1cc[c]cc1	104.4
C-O	Cc1ccc(C(=O)C(=O)[C]=O)cc1 + [OH] (hydroxyl radical)	96.9
C-C	Cc1cc[c]cc1 + O=[C]C(=O)C(=O)O	90.4
C-H	[CH2]c1ccc(C(=O)C(=O)C(=O)O)cc1 + [H] (hydrogen atom)	89.4
C-C	Cc1ccc(C(=O)[C]=O)cc1 + O=[C]O	73.6
C-C	Cc1ccc([C]=O)cc1 + O=[C]C(=O)O	71.5

Cc1ccc(C(=O)C(=O)C(N)=O)cc1:

bond	radicals formed	enthalpy of homolysis (kcal/mol)
C-H	Cc1[c]cc(C(=O)C(=O)C(N)=O)cc1 + [H] (hydrogen atom)	112.8
C-H	Cc1c[c]c(C(=O)C(=O)C(N)=O)cc1 + [H] (hydrogen atom)	112.8
C-C	[CH3] (methyl radical) + NC(=O)C(=O)C(=O)c1cc[c]cc1	104.1
C-N	Cc1ccc(C(=O)C(=O)[C]=O)cc1 + [NH2] (amino radical)	91.2
C-C	Cc1cc[c]cc1 + NC(=O)C(=O)[C]=O	90.1
C-H	[CH2]c1ccc(C(=O)C(=O)C(N)=O)cc1 + [H] (hydrogen atom)	88.8
C-C	Cc1ccc([C]=O)cc1 + NC(=O)[C]=O	73.3
C-C	Cc1ccc(C(=O)[C]=O)cc1 + N[C]=O	73.2